Calculated reaction enthalpies from bond strengths (isolated molecules, 298.15 K, bond dissociation enthalpies in kcal/mol, ±0.6 kcal/mol)

C#Cc1cccc(NC(=O)CCl)c1 + methane (C) -> C#Cc1cccc(C)c1 + NC(=O)CCl: ΔH -0.6 kcal/mol
  broken: C-N in C#Cc1cccc(NC(=O)CCl)c1 113.2, C-H in methane (C) 104.7
  formed: C-C in C#Cc1cccc(C)c1 103.5, N-H in NC(=O)CCl 115.0